Relaxed molecules, calculated positions (Å). Atoms in the order of the SMILES, hydrogens last

COC(=O)/C=N\C(=O)CCC(=O)O

22
COC(=O)/C=N\C(=O)CCC(=O)O
C -1.169 2.208 -0.987
O -0.710 1.475 0.161
C -0.526 2.193 1.260
O -0.760 3.368 1.385
C 0.017 1.366 2.394
N 0.608 0.252 2.305
C 0.904 -0.403 1.095
O 1.894 -0.134 0.459
C -0.013 -1.558 0.776
C 0.529 -2.380 -0.377
C 0.466 -1.636 -1.683
O -0.340 -0.786 -1.964
O 1.396 -2.068 -2.550
H -1.241 1.473 -1.777
H -2.132 2.662 -0.770
H -0.450 2.984 -1.234
H -0.105 1.826 3.370
H -0.992 -1.144 0.534
H -0.126 -2.167 1.671
H 1.556 -2.687 -0.199
H -0.070 -3.284 -0.505
H 1.267 -1.565 -3.364

NCC(=S)c1ccncc1

18
NCC(=S)c1ccncc1
N 0.283 -3.268 0.832
C -0.220 -1.952 0.528
C 0.784 -0.862 0.179
S 2.382 -1.165 0.155
C 0.220 0.476 -0.135
C 1.042 1.555 -0.469
C 0.468 2.782 -0.758
N -0.849 3.015 -0.740
C -1.632 1.985 -0.418
C -1.156 0.714 -0.112
H 0.827 -3.614 0.052
H 0.935 -3.214 1.604
H -0.807 -1.596 1.379
H -0.922 -2.031 -0.307
H 2.114 1.426 -0.500
H 1.094 3.625 -1.019
H -2.696 2.181 -0.404
H -1.866 -0.060 0.135

CS[C@@H](Br)CCc1ccc(C#N)cc1

26
CS[C@@H](Br)CCc1ccc(C#N)cc1
C -2.651 3.104 -0.150
S -3.130 1.412 -0.522
C -1.859 0.529 0.361
Br -2.001 0.784 2.318
C -1.940 -0.949 0.023
C -0.821 -1.797 0.634
C 0.544 -1.309 0.235
C 1.009 -1.501 -1.069
C 2.246 -1.016 -1.464
C 3.041 -0.324 -0.548
C 4.323 0.178 -0.950
N 5.358 0.582 -1.278
C 2.592 -0.127 0.758
C 1.350 -0.618 1.139
H -2.737 3.297 0.917
H -3.339 3.748 -0.692
H -1.636 3.299 -0.488
H -0.882 0.946 0.128
H -2.911 -1.333 0.338
H -1.896 -1.023 -1.067
H -0.957 -2.825 0.296
H -0.912 -1.794 1.718
H 0.397 -2.040 -1.781
H 2.602 -1.169 -2.472
H 3.213 0.407 1.463
H 0.998 -0.460 2.149

FC(F)(F)OCC(=S)c1cccs1

18
FC(F)(F)OCC(=S)c1cccs1
F -0.380 -3.383 -0.462
C -1.136 -2.372 -0.078
F -2.268 -2.862 0.435
F -1.477 -1.663 -1.156
O -0.440 -1.650 0.816
C -1.127 -0.517 1.365
C -1.130 0.714 0.479
S -2.511 1.577 0.350
C 0.114 1.111 -0.135
C 1.367 0.537 0.001
C 2.362 1.221 -0.727
C 1.851 2.297 -1.408
S 0.176 2.493 -1.166
H -2.152 -0.781 1.613
H -0.585 -0.291 2.281
H 1.549 -0.346 0.590
H 3.400 0.935 -0.754
H 2.386 2.983 -2.043

ONC(=S)Nc1ccc(F)cc1

19
ONC(=S)Nc1ccc(F)cc1
O 3.005 2.060 0.569
N 2.712 1.810 -0.798
C 1.475 1.212 -1.032
S 0.812 1.376 -2.535
N 1.004 0.531 0.026
C -0.194 -0.210 0.119
C -0.904 -0.140 1.316
C -2.061 -0.886 1.493
C -2.491 -1.690 0.454
F -3.613 -2.411 0.612
C -1.802 -1.778 -0.742
C -0.639 -1.037 -0.908
H 3.850 1.620 0.695
H 2.796 2.671 -1.323
H 1.488 0.722 0.890
H -0.556 0.509 2.108
H -2.627 -0.844 2.412
H -2.169 -2.423 -1.525
H -0.085 -1.094 -1.831

CC(=O)C/C(O)=C\c1ccc(C#N)cc1

26
CC(=O)C/C(O)=C\c1ccc(C#N)cc1
C 0.533 -3.514 0.811
C 0.435 -3.040 -0.606
O 0.106 -3.781 -1.513
C 0.797 -1.586 -0.870
C -0.131 -0.915 -1.845
O -0.387 -1.598 -2.987
C -0.710 0.283 -1.664
C -0.499 1.201 -0.540
C -1.603 1.858 0.019
C -1.457 2.731 1.084
C -0.186 2.976 1.611
C -0.027 3.871 2.719
N 0.104 4.589 3.618
C 0.930 2.356 1.047
C 0.770 1.487 -0.021
H 1.527 -3.300 1.204
H 0.326 -4.577 0.870
H -0.178 -2.957 1.423
H 0.825 -1.038 0.068
H 1.813 -1.600 -1.278
H -0.212 -2.537 -2.818
H -1.427 0.584 -2.418
H -2.589 1.668 -0.383
H -2.317 3.223 1.514
H 1.914 2.571 1.437
H 1.644 1.048 -0.480